**Conformers of N#CC/C=C/C(=O)Cc1ccc(C#N)cc1, calculated (gas phase, atoms numbered as in the SMILES, hydrogens last, from a machine-learned potential, ±0.1 kcal/mol)**

conformer,shape,ΔE (kcal/mol)
1,C2-C3-C4-C5 -1°; C4-C5-C6-O7 -1°; C5-C6-C8-C9 -69°; C6-C8-C9-C10 -69°,0.00
2,C2-C3-C4-C5 1°; C4-C5-C6-O7 3°; C5-C6-C8-C9 175°; C6-C8-C9-C10 -110°,0.62
3,C2-C3-C4-C5 1°; C4-C5-C6-O7 1°; C5-C6-C8-C9 -172°; C6-C8-C9-C10 -63°,0.65
4,C2-C3-C4-C5 2°; C4-C5-C6-O7 -174°; C5-C6-C8-C9 -78°; C6-C8-C9-C10 -49°,1.27